Enthalpies of isomers, computed (isolated molecules, 298.15 K)

**C20H22N4 (±1.4 kJ/mol)**

isomer: relative enthalpy (kJ/mol)
NCc1cc2cc3cnc(/C=C/N4CCCCC4)cc3cc2cn1: 0
NCc1cc2cc3cnc(/C=C\N4CCCCC4)cc3cc2cn1: 23

**C10H13NO3 (±3 kJ/mol)**

CC(=O)NCC(O)(O)c1ccccc1: 0
O=C(O)[C@H](CCO)Cc1ccncc1: 49
COCN(Cc1ccccc1)C(=O)O: 56
NCC(=O)C[C@H](O)Oc1ccccc1: 107
CC[C@H](O)Cc1ccc([N+](=O)[O-])cc1: 323
O=[N+]([O-])c1ccc(CCCCO)cc1: 342

**C5H6N2O5 (±0.9 kJ/mol)**

CC(=O)CC(=O)O/N=C/[N+](=O)[O-]: 0
CC(=O)CC(=O)O/N=C\[N+](=O)[O-]: 14